Geometry, calculated (isolated molecules, Å, at the energy minimum)

**CC(=O)Nc1cccc(C(=O)CN)c1, C10H12N2O2**

Rotational constants (GHz): 1.868, 0.297, 0.258

26
C10H12N2O2
C 1.021 -0.535 -0.481
C -0.481 -0.442 1.875
H 2.278 -1.936 0.577
C 0.649 -1.246 1.784
C 1.404 -1.302 0.620
C 3.018 -1.425 -1.875
H -1.063 -0.402 2.780
H 3.714 -1.138 -1.084
C -0.108 0.273 -0.397
C -4.007 2.336 1.384
N 3.694 -1.380 -3.152
H -0.383 0.859 -1.266
H -4.783 1.781 0.858
H 3.950 -0.423 -3.360
H -4.432 2.753 2.290
H -3.659 3.139 0.736
C -2.897 1.389 1.770
N -1.984 1.171 0.769
H 3.043 -1.638 -3.882
H -2.136 1.675 -0.087
H 0.940 -1.836 2.641
C 1.781 -0.542 -1.766
H 2.724 -2.454 -1.656
O -2.844 0.857 2.861
O 1.426 0.138 -2.708
C -0.863 0.326 0.771

**CC(=O)Nc1cccc(C(=O)COC(C)=O)c1, C12H13NO4**

Rotational constants (GHz): 0.798, 0.236, 0.191

30
C12H13NO4
H 2.284 -0.951 5.008
H -0.519 3.200 -0.960
H 1.385 0.633 3.821
C -1.961 -1.118 -3.481
C 1.909 -1.733 4.351
C -2.239 -1.342 -4.933
H 2.681 -2.480 4.194
N 1.217 0.129 2.968
H -3.306 -1.466 -5.082
H 0.566 -0.691 0.492
H 0.018 4.160 1.285
C -0.164 2.578 -0.152
H -1.696 -2.212 -5.293
O -2.779 -0.897 -2.628
C 1.462 -1.219 3.004
H -0.909 -1.336 -1.181
O 1.317 -1.958 2.050
C -0.012 1.210 -0.371
C 0.751 0.905 1.893
C -0.270 -0.840 -1.910
H 1.061 -2.219 4.831
H 0.756 -1.176 -1.775
C 0.443 0.367 0.644
O -0.678 1.391 -2.633
H -1.888 -0.474 -5.488
C -0.352 0.669 -1.719
C 0.137 3.103 1.096
H 0.825 2.690 3.085
C 0.592 2.274 2.112
O -0.633 -1.197 -3.229